Conformers of C1CC[C@H]2S[C@H]2C1, computed (gas phase, atoms numbered as in the SMILES, hydrogens last, machine-learned potential, ±0.004 eV):

conformer: shape, energy above the lowest (eV)
1: differs in other angles, 0.000
2: differs in other angles, 0.066